# Calculated bonds broken and formed (isolated molecules, 298.15 K, bond dissociation enthalpies in kcal/mol, ±0.5 kcal/mol)

CC1CCNC(=O)C1 + CCl -> C + CC1CCN(Cl)C(=O)C1: ΔH 23.2 kcal/mol
  broken: H-N in CC1CCNC(=O)C1 107.5, C-Cl in CCl 83.6
  formed: H-C in C 104.7, N-Cl in CC1CCN(Cl)C(=O)C1 63.2

CCC1CCN(Br)C(=O)C1 + BrBr -> O=C1CC(Br)CCN1Br + CCBr: ΔH -7.0 kcal/mol
  broken: C-C in CCC1CCN(Br)C(=O)C1 88.3, Br-Br in BrBr 46.0
  formed: C-Br in O=C1CC(Br)CCN1Br 70.4, C-Br in CCBr 70.9

CCC1CCN(C#N)C(=O)C1 + Br -> CCBr + N#CN1CCCCC1=O: ΔH 5.4 kcal/mol
  broken: C-C in CCC1CCN(C#N)C(=O)C1 88.0, Br-H in Br 87.2
  formed: C-Br in CCBr 70.9, C-H in N#CN1CCCCC1=O 98.9